Geometry, computed (isolated molecules, Å, at the energy minimum):

21
C7H13Br
H -1.268 -0.737 0.690
H 2.237 -0.346 2.171
C -0.374 1.201 0.462
H -2.311 -1.403 -2.167
C -1.310 -1.731 -1.890
H -0.379 0.203 -2.079
C 1.018 0.877 0.910
H -1.414 -2.529 -1.154
H 3.060 1.367 0.735
H -2.168 0.361 -0.335
H 1.890 2.416 -0.241
C -1.161 0.023 -0.086
C -0.498 -0.575 -1.321
C 1.199 -0.271 1.856
H 0.916 -1.214 1.387
H -0.836 -2.150 -2.776
Br -1.375 1.962 1.988
H 0.573 -0.145 2.739
H -0.352 2.016 -0.258
C 2.044 1.590 0.441
H 0.509 -0.915 -1.071

Structure: C=C(C)[C@H](Br)CCC

19
C6H11BrS
H 0.089 -1.318 -0.837
H 3.481 -0.506 0.912
C -0.782 0.625 -0.771
H -0.316 1.929 -2.361
Br -2.297 -1.756 -0.400
H -0.093 -1.868 1.547
H -2.573 1.163 0.273
C -1.603 1.594 0.023
H 0.376 0.219 -2.486
H -1.764 2.511 -0.539
C -0.205 -0.827 1.247
H -1.100 1.851 0.956
S 1.312 0.080 1.618
C -0.601 -0.752 -0.218
H 2.344 -0.714 -0.426
C -0.209 0.942 -1.934
C 2.492 -0.867 0.641
H 2.425 -1.926 0.882
H -0.976 -0.380 1.873

Structure: C=C(C)[C@H](Br)CSC

27
C8H17BrSi
H -2.082 1.901 1.950
Br -2.677 2.350 -0.898
H 1.169 -0.465 -2.714
C -0.361 1.908 0.680
H -0.635 -2.935 -2.032
H 1.900 -1.942 1.220
H -1.002 -3.317 -0.350
H 1.941 0.425 -1.398
H 1.350 -0.299 1.552
C 1.029 -1.284 1.210
C 1.578 -0.557 -1.707
H 0.311 -1.678 1.930
C 0.760 2.631 0.609
H 1.223 2.856 -0.343
H -1.014 0.524 2.187
H -0.371 1.665 -1.434
H -0.545 2.109 2.802
H -1.925 -0.389 0.218
C -0.231 -2.930 -1.019
H -1.753 -0.374 -1.520
Si 0.303 -1.214 -0.510
C -1.240 -0.120 -0.589
H 0.610 -3.624 -0.991
C -0.972 1.370 -0.578
H 1.233 3.021 1.500
H 2.439 -1.225 -1.758
C -1.037 1.594 1.980

Structure: C=C(C)[C@H](Br)C[Si](C)(C)C